## Conformers, calculated (gas phase, atoms numbered as in the SMILES, hydrogens last, ±0.004 eV)

### CC[C@@H]1CCO[C@@H](C(C)(C)CC)N[C@@H]2OCNC[C@@H]12

conformer	shape	energy above the lowest (eV)
1	C1-C2-C3-C4 66°; O6-C7-C8-C9 66°; C7-C8-C11-C12 66°; N13 on C14 equatorial; C3 on C19 equatorial	0.000
2	C1-C2-C3-C4 -157°; O6-C7-C8-C9 -66°; C7-C8-C11-C12 172°; N13 on C14 equatorial; C3 on C19 equatorial	0.059
3	C1-C2-C3-C4 -157°; O6-C7-C8-C9 57°; C7-C8-C11-C12 -170°; N13 on C14 equatorial; C3 on C19 equatorial	0.070
4	C1-C2-C3-C4 -58°; O6-C7-C8-C9 63°; C7-C8-C11-C12 177°; N13 on C14 equatorial; C3 on C19 equatorial	0.072
5	C1-C2-C3-C4 -54°; O6-C7-C8-C9 51°; C7-C8-C11-C12 71°; N13 on C14 equatorial; C3 on C19 equatorial	0.092

### CC[C@@H]1CCO[C@@H](C(C)(C)CC)N[C@H]2OCNC[C@H]12

conformer	shape	energy above the lowest (eV)
1	C1-C2-C3-C4 -50°; O6-C7-C8-C9 69°; C7-C8-C11-C12 -52°	0.000
2	C1-C2-C3-C4 -49°; O6-C7-C8-C9 -172°; C7-C8-C11-C12 -175°	0.030
3	C1-C2-C3-C4 -49°; O6-C7-C8-C9 -51°; C7-C8-C11-C12 -173°	0.030
4	C1-C2-C3-C4 -174°; O6-C7-C8-C9 -49°; C7-C8-C11-C12 -56°	0.139
5	C1-C2-C3-C4 -168°; O6-C7-C8-C9 63°; C7-C8-C11-C12 -63°	0.149

### CC[C@@H]1CCO[C@H](C(C)(C)CC)N[C@@H]2OCNC[C@@H]12

conformer	shape	energy above the lowest (eV)
1	C1-C2-C3-C4 67°; O6-C7-C8-C9 -74°; C7-C8-C11-C12 -48°; N13 on C14 equatorial; C3 on C19 equatorial	0.000
2	C1-C2-C3-C4 66°; O6-C7-C8-C9 162°; C7-C8-C11-C12 179°; N13 on C14 equatorial; C3 on C19 equatorial	0.005
3	C1-C2-C3-C4 -68°; O6-C7-C8-C9 159°; C7-C8-C11-C12 57°; N13 on C14 equatorial; C3 on C19 equatorial	0.015
4	C1-C2-C3-C4 -66°; O6-C7-C8-C9 -87°; C7-C8-C11-C12 175°; N13 on C14 equatorial; C3 on C19 equatorial	0.043
5	C1-C2-C3-C4 -68°; O6-C7-C8-C9 39°; C7-C8-C11-C12 -74°; N13 on C14 equatorial; C3 on C19 equatorial	0.103

### CC[C@@H]1CCO[C@@H](P(C)C)S1

conformer	shape	energy above the lowest (eV)
1	C1-C2-C3-C4 -175°; O6-C7-P8-C9 -59°; C2 on C3 equatorial; P8 on C7 axial	0.000
2	C1-C2-C3-C4 -66°; O6-C7-P8-C9 -60°; C2 on C3 equatorial; P8 on C7 axial	0.016
3	C1-C2-C3-C4 -60°; O6-C7-P8-C9 47°; C2 on C3 axial; P8 on C7 equatorial	0.044
4	C1-C2-C3-C4 58°; O6-C7-P8-C9 -59°; C2 on C3 equatorial; P8 on C7 axial	0.045
5	C1-C2-C3-C4 -169°; O6-C7-P8-C9 -66°; C2 on C3 axial; P8 on C7 equatorial	0.074